**Bond strengths, calculated (gas phase, 298.15 K, some bonds left out, ±0.4 kcal/mol)**

CC(=[N+]=[N-])[N+](=O)[O-]

| bond | radicals formed | bond dissociation enthalpy (kcal/mol) |
| --- | --- | --- |
| C-H | [CH2]C(=[N+]=[N-])[N+](=O)[O-] + [H] | 89.4 |
| C-C | [CH3] + [N-]=[N+]=[C][N+](=O)[O-] | 97.4 |

CC(C#N)=[N+]=[N-]

| bond | radicals formed | bond dissociation enthalpy (kcal/mol) |
| --- | --- | --- |
| C-C | [CH3] + N#C[C]=[N+]=[N-] | 87.8 |
| C-H | [CH2]C(C#N)=[N+]=[N-] + [H] | 88.3 |

CC(C)(C)CC=[N+]=[N-]

| bond | radicals formed | bond dissociation enthalpy (kcal/mol) |
| --- | --- | --- |
| C-C | C[C](C)C + [CH2]C=[N+]=[N-] | 69.4 |
| C-H | CC(C)(C)[CH]C=[N+]=[N-] + [H] | 78.2 |
| C-C | [CH2]C(C)(C)C + [CH]=[N+]=[N-] | 87.3 |
| C-C | [CH3] + C[C](C)CC=[N+]=[N-] | 88.1 |
| C-H | CC(C)(C)C[C]=[N+]=[N-] + [H] | 94.9 |
| C-H | [CH2]C(C)(C)CC=[N+]=[N-] + [H] | 102.4 |

CC(C)CC=[N+]=[N-]

| bond | radicals formed | bond dissociation enthalpy (kcal/mol) |
| --- | --- | --- |
| C-C | C[CH]C + [CH2]C=[N+]=[N-] | 70.1 |
| C-H | CC(C)[CH]C=[N+]=[N-] + [H] | 74.1 |
| C-C | [CH2]C(C)C + [CH]=[N+]=[N-] | 86.6 |
| C-C | [CH3] + C[CH]CC=[N+]=[N-] | 89.1 |
| C-H | CC(C)C[C]=[N+]=[N-] + [H] | 95.1 |
| C-H | C[C](C)CC=[N+]=[N-] + [H] | 97.3 |
| C-H | [CH2]C(C)CC=[N+]=[N-] + [H] | 101.8 |

CC(C=O)=[N+]=[N-]

| bond | radicals formed | bond dissociation enthalpy (kcal/mol) |
| --- | --- | --- |
| C-H | [CH2]C(C=O)=[N+]=[N-] + [H] | 89.5 |
| C-C | [CH3] + [N-]=[N+]=[C]C=O | 97.4 |